## Bonds broken and formed (calculated, gas phase, 298.15 K, bond dissociation enthalpies in kJ/mol, ±2 kJ/mol)

CC(=O)CC(N)CC1CC1 + O -> NC(CO)CC1CC1 + CC=O: ΔH 77.3 kJ/mol
  broken: C-C in CC(=O)CC(N)CC1CC1 359.4, O-H in O 496.4
  formed: C-O in NC(CO)CC1CC1 405.6, C-H in CC=O 372.9